Effects of one substituent (computed, isolated molecules, 298.15 K, ±0.02 eV):

Bond dissociation enthalpy:

substituent: molecule, product, bond dissociation enthalpy (eV)
2-hydroxyethyl: O=CCC(C=O)CCO, O=C[CH]C(C=O)CCO + [H], 3.950
2-oxopropyl: CC(=O)CC(C=O)CC=O, CC(=O)CC([CH]C=O)C=O + [H], 3.956
hydroxy: O=CCC(O)C=O, O=C[CH]C(O)C=O + [H], 3.968
methylthio: CSC(C=O)CC=O, CSC([CH]C=O)C=O + [H], 3.983
H: O=CCCC=O, O=C[CH]CC=O + [H], 3.994
chloromethyl: O=CCC(C=O)CCl, O=C[CH]C(C=O)CCl + [H], 4.027
cyano: N#CC(C=O)CC=O, N#CC([CH]C=O)C=O + [H], 4.097

Imine formation with methylamine with CN:

substituent: molecule, product, reaction enthalpy (eV)
nitro: O=CC(=O)[N+](=O)[O-], CN=CC(=O)[N+](=O)[O-] + O, -0.503
methylsulfinyl: CS(=O)C(=O)C=O, CN=CC(=O)S(C)=O + O, -0.475
fluoro: O=CC(=O)F, CN=CC(=O)F + O, -0.458
trifluoromethoxy: O=CC(=O)OC(F)(F)F, CN=CC(=O)OC(F)(F)F + O, -0.452
bromo: O=CC(=O)Br, CN=CC(=O)Br + O, -0.420
phenoxy: O=CC(=O)Oc1ccccc1, CN=CC(=O)Oc1ccccc1 + O, -0.387
amino: NC(=O)C=O, CN=CC(N)=O + O, -0.374
methylthio: CSC(=O)C=O, CN=CC(=O)SC + O, -0.361